Computed positions (Å), a relaxed molecule. Atoms in the order of the SMILES, hydrogens last

## O=C(O)C[C@@H]1C=CCOO1

Bonds of each atom but hydrogen, with their lengths:
O1: C2 1.205
C2: O1 1.205, O3 1.346, C4 1.500
O3: C2 1.346, H11 0.965
C4: C2 1.500, C5 1.522, H12 1.089, H13 1.092
C5: C4 1.522, C6 1.501, O10 1.422, H14 1.092
C6: C5 1.501, C7 1.331, H15 1.079
C7: C6 1.331, C8 1.496, H16 1.081
C8: C7 1.496, O9 1.416, H17 1.091, H18 1.094
O9: C8 1.416, O10 1.456
O10: C5 1.422, O9 1.456

atom x y z
O1 1.512 0.339 2.342
C2 1.967 0.469 1.234
O3 3.286 0.387 0.977
C4 1.175 0.754 -0.007
C5 -0.326 0.738 0.246
C6 -0.869 -0.611 0.619
C7 -1.639 -1.277 -0.238
C8 -1.881 -0.729 -1.609
O9 -0.922 0.262 -1.931
O10 -1.025 1.261 -0.877
H11 3.717 0.224 1.825
H12 1.441 0.031 -0.777
H13 1.472 1.737 -0.377
H14 -0.568 1.452 1.036
H15 -0.630 -0.992 1.600
H16 -2.092 -2.223 0.024
H17 -1.728 -1.496 -2.370
H18 -2.892 -0.326 -1.716